Calculated conformers (isolated molecules, atoms numbered as in the SMILES, hydrogens last, ±0.004 eV)

N#Cc1ccc([C@H]2NC(=O)[C@@H]2CN)cc1:

conformer	shape	energy above the lowest (eV)
1	C5-C6-C7-N8 -29°; C9-C11-C12-N13 -45°; C11-C12-N13-H23 -169°	0.000
2	C5-C6-C7-N8 -13°; C9-C11-C12-N13 -165°; C11-C12-N13-H23 -68°	0.044
3	C5-C6-C7-N8 -29°; C9-C11-C12-N13 69°; C11-C12-N13-H23 65°	0.067

CC[C@H](C(=O)O)c1ccc(Cl)cc1:

conformer	shape	energy above the lowest (eV)
1	C1-C2-C3-C4 -64°; C2-C3-C4-O5 -36°; C3-C4-O6-H20 176°; C2-C3-C7-C8 -115°	0.000
2	C1-C2-C3-C4 -177°; C2-C3-C4-O5 -33°; C3-C4-O6-H20 177°; C2-C3-C7-C8 -116°	0.005
3	C1-C2-C3-C4 -59°; C2-C3-C4-O5 129°; C3-C4-O6-H20 -178°; C2-C3-C7-C8 -127°	0.047
4	C1-C2-C3-C4 -171°; C2-C3-C4-O5 130°; C3-C4-O6-H20 -178°; C2-C3-C7-C8 -123°	0.049

C#C/C=N/CBr:

conformer	shape	energy above the lowest (eV)
1	C3-N4-C5-Br6 110°	0.000
2	C3-N4-C5-Br6 -179°	0.125

C#C/C=N\CBr:

conformer	shape	energy above the lowest (eV)
1	C3-N4-C5-Br6 -95°	0.000
2	C3-N4-C5-Br6 -179°	0.057

C#Cn1ccc(/N=N/[C@H](c2ccon2)[C@@H](OC)C2CC2)c1:

conformer	shape	energy above the lowest (eV)
1	C5-C6-N7-N8 2°; N7-N8-C9-C10 -146°; N8-C9-C10-C11 -50°; N8-C9-C15-O16 62°; C9-C15-O16-C17 -168°	0.000
2	C5-C6-N7-N8 1°; N7-N8-C9-C10 -136°; N8-C9-C10-C11 -19°; N8-C9-C15-O16 -60°; C9-C15-O16-C17 -68°	0.006
3	C5-C6-N7-N8 3°; N7-N8-C9-C10 -129°; N8-C9-C10-C11 -19°; N8-C9-C15-O16 -60°; C9-C15-O16-C17 -67°	0.007
4	C5-C6-N7-N8 -1°; N7-N8-C9-C10 -136°; N8-C9-C10-C11 -53°; N8-C9-C15-O16 61°; C9-C15-O16-C17 -97°	0.012
5	C5-C6-N7-N8 -1°; N7-N8-C9-C10 -151°; N8-C9-C10-C11 -52°; N8-C9-C15-O16 67°; C9-C15-O16-C17 -81°	0.025

C[C@H]1C[C@@H](C(N)=O)[C@H](/N=N/c2ncsn2)C[C@H]1N:

conformer	shape	energy above the lowest (eV)
1	C3-C4-C5-N6 -160°; C4-C5-N6-H26 -169°; C4-C8-N9-N10 142°; N9-N10-C11-N12 32°; C16-C17-N18-H33 -174°; C1 on C2 equatorial; C5 on C4 equatorial; N9 on C8 equatorial; N18 on C17 axial; hydrogen bond N6-H···N9 2.28 Å	0.000
2	C3-C4-C5-N6 -156°; C4-C5-N6-H26 -169°; C4-C8-N9-N10 133°; N9-N10-C11-N12 -143°; C16-C17-N18-H33 72°; C1 on C2 equatorial; C5 on C4 equatorial; N9 on C8 equatorial; N18 on C17 axial	0.019
3	C3-C4-C5-N6 -155°; C4-C5-N6-H26 -168°; C4-C8-N9-N10 145°; N9-N10-C11-N12 143°; C16-C17-N18-H33 -174°; C1 on C2 equatorial; C5 on C4 equatorial; N9 on C8 equatorial; N18 on C17 axial	0.070
4	C3-C4-C5-N6 -146°; C4-C5-N6-H26 -170°; C4-C8-N9-N10 -118°; N9-N10-C11-N12 -38°; C16-C17-N18-H33 75°; C1 on C2 equatorial; C5 on C4 equatorial; N9 on C8 equatorial; N18 on C17 axial	0.105